**Bonds broken and formed (calculated, isolated molecules, 298.15 K, bond dissociation enthalpies in kcal/mol, ±0.6 kcal/mol)**

CSN1CC(C(F)(F)F)CC1=O + chlorine (ClCl) -> hydrogen chloride (Cl) + O=C1CC(C(F)(F)F)CN1SCCl; broken H-C in CSN1CC(C(F)(F)F)CC1=O 96.0, Cl-Cl in chlorine (ClCl) 57.8; formed H-Cl in hydrogen chloride (Cl) 103.0, C-Cl in O=C1CC(C(F)(F)F)CN1SCCl 78.3; ΔH 153.8 - 181.3 = -27.5 kcal/mol